# Calculated conformers of Cc1sc(C(N)=O)nc1CN[C@@H]1CSC[C@H]2CCCS[C@H]2N1 (gas phase, atoms numbered as in the SMILES, hydrogens last, ±0.4 kJ/mol)

conformer	shape	ΔE (kJ/mol)
1	S3-C4-C5-N6 169°; C4-C5-N6-H26 -8°; N8-C9-C10-N11 86°; C9-C10-N11-C12 -51°; C10-N11-C12-C13 -65°; C15 on C16 axial; N22 on C21 equatorial	0.00
2	S3-C4-C5-N6 -178°; C4-C5-N6-H26 -175°; N8-C9-C10-N11 105°; C9-C10-N11-C12 -84°; C10-N11-C12-C13 -158°; C15 on C16 axial; N22 on C21 equatorial	0.16
3	S3-C4-C5-N6 -177°; C4-C5-N6-H26 -2°; N8-C9-C10-N11 -81°; C9-C10-N11-C12 67°; C10-N11-C12-C13 -146°; C15 on C16 axial; N22 on C21 equatorial	3.61
4	S3-C4-C5-N6 -179°; C4-C5-N6-H26 2°; N8-C9-C10-N11 106°; C9-C10-N11-C12 -52°; C10-N11-C12-C13 -55°; C15 on C16 axial; N22 on C21 equatorial	15.02
5	S3-C4-C5-N6 179°; C4-C5-N6-H26 -1°; N8-C9-C10-N11 -66°; C9-C10-N11-C12 174°; C10-N11-C12-C13 82°	17.72